Bonds broken and formed (computed, isolated molecules, 298.15 K, bond dissociation enthalpies in kcal/mol, from a machine-learned potential, ±0.4 kcal/mol):

c1c[nH]cn1 + Cl → Clc1c[nH]cn1 + [H][H]: ΔH 16.5 kcal/mol
  broken: C-H in c1c[nH]cn1 117.5, Cl-H in Cl 103.0
  formed: C-Cl in Clc1c[nH]cn1 99.9, H-H in [H][H] 104.1